Heats of reaction (calculated, gas phase, 298.15 K, from a machine-learned potential, ±3 kJ/mol)

reaction	reaction enthalpy (kJ/mol)
C=Cc1cc(C(N)=O)no1 + [H][H] → CCc1cc(C(N)=O)no1	-121.0
C=Cc1cc(C(N)=O)no1 + O[N+](=O)[O-] → C=Cc1onc(C(N)=O)c1[N+](=O)[O-] + O	-77.1
NCCOC(=O)C(O)CN + O → NCC(O)C(=O)O + NCCO	4.5
NCCOC(=O)C(O)CN + C → CC(O)C(=O)OCCN + CN	23.9